**Enthalpies of isomers of C14H22N2O3SSi (calculated, isolated molecules, 298.15 K, ±0.3 kcal/mol)**

{"isomer": "C[Si](C)(C)[C@H]1C[C@H](/C(=N\\O)NS(=O)(=O)c2ccccc2)C1", "delta_h_relative_to_the_lowest_isomer_listed_kcal_per_mol": 5.9}
{"isomer": "C[Si](C)(C)[C@H]1C[C@@H](/C(=N\\O)NS(=O)(=O)c2ccccc2)C1", "delta_h_relative_to_the_lowest_isomer_listed_kcal_per_mol": 5.4}
{"isomer": "C[Si](C)(C)[C@H]1C[C@@H](/C(=N/O)NS(=O)(=O)c2ccccc2)C1", "delta_h_relative_to_the_lowest_isomer_listed_kcal_per_mol": 1.0}
{"isomer": "C[Si](C)(C)[C@H]1C[C@H](/C(=N/O)NS(=O)(=O)c2ccccc2)C1", "delta_h_relative_to_the_lowest_isomer_listed_kcal_per_mol": 0.0}